**Bond dissociation enthalpies of C=CC1CC(SC)OC1=O (computed, gas phase, 298.15 K, from a machine-learned potential, ±0.5 kcal/mol)**

| bond | radicals formed | bond dissociation enthalpy (kcal/mol) |
| --- | --- | --- |
| C-S | C=CC1C[CH]OC1=O + C[S] | 72.7 |
| C-S | C=CC1CC([S])OC1=O + [CH3] | 76.4 |
| C-H | C=C[C]1CC(SC)OC1=O + [H] | 79.9 |
| C-H | C=CC1C[C](SC)OC1=O + [H] | 93.8 |
| C-C | [CH]=C + CSC1C[CH]C(=O)O1 | 95.2 |
| C-H | [CH2]SC1CC(C=C)C(=O)O1 + [H] | 95.5 |
| C-H | C=CC1[CH]C(SC)OC1=O + [H] | 100.0 |
| C-H | C=[C]C1CC(SC)OC1=O + [H] | 108.8 |
| C-H | [CH]=CC1CC(SC)OC1=O + [H] | 110.9 |